Computed conformers (gas phase, atoms numbered as in the SMILES, hydrogens last, from a machine-learned potential, ±0.1 kcal/mol):

OCCc1ncc2c(n1)S[C@H]1CC[C@@H]21

| conformer | shape | relative energy (kcal/mol) |
| --- | --- | --- |
| 1 | H15-O1-C2-C3 -60°; O1-C2-C3-C4 68°; C2-C3-C4-N5 -23°; hydrogen bond O1-H···N5 2.07 Å | 0.00 |
| 2 | H15-O1-C2-C3 61°; O1-C2-C3-C4 -70°; C2-C3-C4-N5 -159°; hydrogen bond O1-H···N9 2.10 Å | 0.26 |
| 3 | H15-O1-C2-C3 -58°; O1-C2-C3-C4 70°; C2-C3-C4-N5 151°; hydrogen bond O1-H···N9 2.08 Å | 0.31 |
| 4 | H15-O1-C2-C3 -60°; O1-C2-C3-C4 68°; C2-C3-C4-N5 -23°; hydrogen bond O1-H···N5 2.07 Å | 0.57 |
| 5 | H15-O1-C2-C3 59°; O1-C2-C3-C4 -71°; C2-C3-C4-N5 -152°; hydrogen bond O1-H···N9 2.09 Å | 0.91 |

CO[C@H](C)O[C@@H](F)N(CC(C)=O)c1cnc(C)n1CO

| conformer | shape | relative energy (kcal/mol) |
| --- | --- | --- |
| 1 | C1-O2-C3-C4 -171°; O2-C3-O5-C6 58°; C3-O5-C6-F7 84°; O5-C6-N8-C9 175°; C6-N8-C9-C10 -158°; hydrogen bond O20-H···O12 1.92 Å | 0.00 |
| 2 | C1-O2-C3-C4 55°; O2-C3-O5-C6 -59°; C3-O5-C6-F7 99°; O5-C6-N8-C9 -53°; C6-N8-C9-C10 -160°; hydrogen bond O20-H···O12 1.90 Å | 0.54 |
| 3 | C1-O2-C3-C4 54°; O2-C3-O5-C6 -58°; C3-O5-C6-F7 88°; O5-C6-N8-C9 173°; C6-N8-C9-C10 -159°; hydrogen bond O20-H···O5 2.02 Å | 2.31 |
| 4 | C1-O2-C3-C4 -82°; O2-C3-O5-C6 -62°; C3-O5-C6-F7 104°; O5-C6-N8-C9 -62°; C6-N8-C9-C10 -89°; hydrogen bond O20-H···O12 1.84 Å | 4.17 |
| 5 | C1-O2-C3-C4 -83°; O2-C3-O5-C6 -61°; C3-O5-C6-F7 106°; O5-C6-N8-C9 -52°; C6-N8-C9-C10 170°; hydrogen bond O20-H···O12 1.93 Å | 5.39 |

COc1cc(C#C[C@H]2C[C@H](Cl)CN(C(F)F)C2)c(CO)c(OC)c1

| conformer | shape | relative energy (kcal/mol) |
| --- | --- | --- |
| 1 | C1-O2-C3-C4 0°; C12-N13-C14-F15 72°; C5-C18-C19-O20 -78°; C18-C19-O20-H40 63°; C18-C21-O22-C23 -81°; C7 on C8 equatorial; Cl11 on C10 axial; C14 on N13 equatorial | 0.00 |
| 2 | C1-O2-C3-C4 0°; C12-N13-C14-F15 -175°; C5-C18-C19-O20 -117°; C18-C19-O20-H40 -62°; C18-C21-O22-C23 178°; C7 on C8 equatorial; Cl11 on C10 axial; C14 on N13 equatorial | 0.30 |
| 3 | C1-O2-C3-C4 180°; C12-N13-C14-F15 -175°; C5-C18-C19-O20 116°; C18-C19-O20-H40 62°; C18-C21-O22-C23 -178°; C7 on C8 equatorial; Cl11 on C10 axial; C14 on N13 equatorial | 1.43 |
| 4 | C1-O2-C3-C4 0°; C12-N13-C14-F15 -175°; C5-C18-C19-O20 93°; C18-C19-O20-H40 177°; C18-C21-O22-C23 178°; C7 on C8 equatorial; Cl11 on C10 axial; C14 on N13 equatorial | 2.97 |
| 5 | C1-O2-C3-C4 0°; C12-N13-C14-F15 166°; C5-C18-C19-O20 116°; C18-C19-O20-H40 62°; C18-C21-O22-C23 -178° | 3.53 |

COc1cc(C#C[C@H]2C[C@@H](Cl)CN(C(F)F)C2)c(CO)c(OC)c1

| conformer | shape | relative energy (kcal/mol) |
| --- | --- | --- |
| 1 | C1-O2-C3-C4 -1°; C12-N13-C14-F15 165°; C5-C18-C19-O20 -116°; C18-C19-O20-H40 -63°; C18-C21-O22-C23 179°; C7 on C8 equatorial; Cl11 on C10 equatorial; C14 on N13 axial | 0.00 |
| 2 | C1-O2-C3-C4 -178°; C12-N13-C14-F15 -61°; C5-C18-C19-O20 -115°; C18-C19-O20-H40 -62°; C18-C21-O22-C23 177°; C7 on C8 equatorial; Cl11 on C10 equatorial; C14 on N13 axial | 0.78 |
| 3 | C1-O2-C3-C4 0°; C12-N13-C14-F15 -77°; C5-C18-C19-O20 -70°; C18-C19-O20-H40 63°; C18-C21-O22-C23 -178°; C7 on C8 equatorial; Cl11 on C10 equatorial; C14 on N13 axial | 0.86 |
| 4 | C1-O2-C3-C4 0°; C12-N13-C14-F15 -59°; C5-C18-C19-O20 116°; C18-C19-O20-H40 62°; C18-C21-O22-C23 -179°; C7 on C8 equatorial; Cl11 on C10 equatorial; C14 on N13 equatorial | 2.00 |
| 5 | C1-O2-C3-C4 180°; C12-N13-C14-F15 57°; C5-C18-C19-O20 91°; C18-C19-O20-H40 173°; C18-C21-O22-C23 180°; C7 on C8 equatorial; Cl11 on C10 equatorial; C14 on N13 axial | 3.28 |

CO[C@](O)(CSC)c1ccc(Cl)cc1

| conformer | shape | relative energy (kcal/mol) |
| --- | --- | --- |
| 1 | C1-O2-C3-O4 -56°; O2-C3-O4-H18 -74°; O2-C3-C5-S6 73°; C3-C5-S6-C7 -82°; O2-C3-C8-C9 -141° | 0.00 |
| 2 | C1-O2-C3-O4 -57°; O2-C3-O4-H18 -70°; O2-C3-C5-S6 65°; C3-C5-S6-C7 131°; O2-C3-C8-C9 -141° | 1.83 |
| 3 | C1-O2-C3-O4 66°; O2-C3-O4-H18 61°; O2-C3-C5-S6 -56°; C3-C5-S6-C7 -92°; O2-C3-C8-C9 24° | 3.57 |
| 4 | C1-O2-C3-O4 -56°; O2-C3-O4-H18 -62°; O2-C3-C5-S6 -66°; C3-C5-S6-C7 -95°; O2-C3-C8-C9 -153° | 3.92 |
| 5 | C1-O2-C3-O4 -57°; O2-C3-O4-H18 -63°; O2-C3-C5-S6 -62°; C3-C5-S6-C7 82°; O2-C3-C8-C9 36° | 3.99 |

C#CCSC[C@](C)(Sc1nnno1)P(C)C

| conformer | shape | relative energy (kcal/mol) |
| --- | --- | --- |
| 1 | C2-C3-S4-C5 63°; C3-S4-C5-C6 177°; S4-C5-C6-C7 -69°; C5-C6-S8-C9 61°; C6-S8-C9-N10 0° | 0.00 |
| 2 | C2-C3-S4-C5 62°; C3-S4-C5-C6 -169°; S4-C5-C6-C7 171°; C5-C6-S8-C9 53°; C6-S8-C9-N10 12° | 0.35 |
| 3 | C2-C3-S4-C5 -64°; C3-S4-C5-C6 170°; S4-C5-C6-C7 -179°; C5-C6-S8-C9 63°; C6-S8-C9-N10 -4° | 0.48 |
| 4 | C2-C3-S4-C5 -59°; C3-S4-C5-C6 162°; S4-C5-C6-C7 -67°; C5-C6-S8-C9 55°; C6-S8-C9-N10 -163° | 1.87 |